Vibrations, computed (gas phase, harmonic)

O=S(=O)(CNO)c1ccccc1, C7H9NO3S:

Harmonic vibrations (cm^-1): 34, 67, 87, 140, 182, 226, 238, 306, 315, 348, 407, 412, 439, 486, 529, 599, 622, 698, 703, 744, 781, 858, 861, 922, 950, 996, 1014, 1016, 1045, 1052, 1099, 1112, 1153, 1176, 1178, 1198, 1267, 1300, 1327, 1346, 1368, 1384, 1435, 1481, 1514, 1516, 1633, 1636, 3070, 3148, 3187, 3198, 3206, 3213, 3223, 3467, 3831
Zero-point energy: 4.386 eV
Entropy at 298.15 K (vibrations below 60 cm^-1 counted as 60): 439.5 J/(mol K)
Rotational constants (GHz): 1.326, 0.670, 0.553

O=S(=O)(COC(F)(F)F)c1nnnn1/C=C(/F)c1cncnc1, C9H6F4N6O3S:

Harmonic vibrations (cm^-1): 7, 17, 27, 31, 38, 62, 70, 84, 126, 140, 158, 177, 191, 205, 269, 281, 306, 324, 340, 366, 399, 408, 442, 467, 482, 502, 537, 556, 605, 617, 630, 639, 645, 674, 705, 729, 735, 784, 789, 807, 858, 872, 938, 960, 993, 997, 1022, 1053, 1066, 1105, 1119, 1131, 1171, 1188, 1198, 1216, 1216, 1232, 1262, 1270, 1312, 1314, 1325, 1360, 1377, 1390, 1418, 1450, 1464, 1465, 1469, 1492, 1597, 1633, 1738, 3082, 3163, 3166, 3190, 3202, 3245
Zero-point energy: 4.841 eV
Entropy at 298.15 K (vibrations below 60 cm^-1 counted as 60): 618.1 J/(mol K)
Rotational constants (GHz): 0.618, 0.113, 0.109

O=S(=O)(COC1CCCCC1)N[C@H]1CCCC[C@@H]2CCN[C@H]21, C16H30N2O3S:

Harmonic vibrations (cm^-1): 17, 26, 32, 53, 61, 78, 109, 126, 150, 156, 171, 202, 224, 234, 255, 274, 276, 304, 319, 337, 342, 348, 380, 404, 415, 434, 452, 457, 467, 504, 517, 538, 557, 588, 607, 645, 653, 759, 786, 800, 809, 811, 825, 860, 877, 884, 903, 904, 910, 926, 944, 950, 954, 971, 992, 997, 1022, 1035, 1040, 1047, 1058, 1066, 1073, 1091, 1094, 1101, 1119, 1130, 1134, 1149, 1151, 1171, 1172, 1188, 1209, 1220, 1230, 1231, 1245, 1273, 1279, 1289, 1294, 1295, 1297, 1309, 1323, 1327, 1334, 1340, 1343, 1349, 1358, 1366, 1372, 1378, 1380, 1386, 1387, 1390, 1397, 1400, 1404, 1408, 1420, 1423, 1456, 1462, 1476, 1487, 1488, 1492, 1494, 1495, 1497, 1500, 1503, 1505, 1513, 1527, 2935, 2961, 3008, 3015, 3016, 3019, 3023, 3026, 3026, 3029, 3036, 3036, 3042, 3043, 3048, 3059, 3064, 3069, 3075, 3077, 3078, 3080, 3081, 3084, 3089, 3093, 3114, 3142, 3523, 3588
Zero-point energy: 12.674 eV
Entropy at 298.15 K (vibrations below 60 cm^-1 counted as 60): 630.0 J/(mol K)
Rotational constants (GHz): 0.481, 0.130, 0.126

O=S(=O)(COC1CCCCC1)N[C@H]1CCCC[C@@H]2CCN[C@@H]21, C16H30N2O3S:

Harmonic vibrations (cm^-1): 8, 20, 26, 34, 57, 82, 98, 117, 146, 152, 169, 206, 224, 233, 244, 267, 270, 286, 304, 337, 355, 384, 396, 419, 436, 456, 462, 463, 496, 504, 540, 542, 573, 597, 659, 672, 686, 787, 798, 808, 814, 819, 830, 838, 861, 864, 881, 899, 906, 929, 939, 944, 960, 964, 975, 986, 998, 1033, 1048, 1048, 1058, 1060, 1072, 1080, 1094, 1096, 1122, 1127, 1129, 1142, 1151, 1162, 1179, 1185, 1193, 1221, 1227, 1250, 1254, 1261, 1270, 1287, 1290, 1295, 1296, 1305, 1310, 1327, 1334, 1343, 1346, 1354, 1362, 1370, 1372, 1378, 1380, 1386, 1386, 1388, 1394, 1399, 1400, 1404, 1410, 1416, 1442, 1468, 1468, 1483, 1488, 1492, 1493, 1494, 1498, 1500, 1503, 1505, 1512, 1524, 2978, 3011, 3012, 3017, 3018, 3018, 3022, 3023, 3026, 3026, 3033, 3035, 3051, 3055, 3059, 3068, 3070, 3071, 3074, 3079, 3080, 3084, 3086, 3096, 3101, 3107, 3118, 3124, 3436, 3525
Zero-point energy: 12.676 eV
Entropy at 298.15 K (vibrations below 60 cm^-1 counted as 60): 627.8 J/(mol K)
Rotational constants (GHz): 0.301, 0.220, 0.179

O=S(=O)(COc1cccc2cocc12)c1nnns1, C10H7N3O4S2:

Harmonic vibrations (cm^-1): 33, 46, 52, 67, 82, 141, 158, 169, 204, 222, 270, 283, 307, 318, 361, 424, 483, 490, 495, 534, 539, 586, 598, 617, 629, 640, 665, 674, 703, 735, 737, 752, 776, 802, 853, 895, 909, 921, 969, 977, 1025, 1030, 1049, 1074, 1128, 1143, 1180, 1187, 1196, 1243, 1249, 1253, 1285, 1298, 1340, 1382, 1405, 1411, 1414, 1449, 1452, 1507, 1583, 1599, 1692, 3059, 3137, 3190, 3200, 3214, 3289, 3298
Zero-point energy: 4.654 eV
Entropy at 298.15 K (vibrations below 60 cm^-1 counted as 60): 528.7 J/(mol K)
Rotational constants (GHz): 0.496, 0.344, 0.310

O=S(=O)(CS(=O)(=O)c1ccnnn1)Nc1ccccc1, C10H10N4O4S2:

Harmonic vibrations (cm^-1): 27, 31, 44, 48, 54, 120, 138, 146, 168, 213, 235, 258, 282, 289, 311, 323, 337, 372, 385, 416, 480, 497, 520, 532, 543, 584, 607, 625, 676, 680, 709, 741, 767, 782, 789, 800, 851, 854, 860, 868, 926, 944, 946, 990, 1008, 1009, 1011, 1020, 1050, 1091, 1105, 1117, 1134, 1170, 1175, 1194, 1199, 1215, 1235, 1251, 1307, 1309, 1352, 1387, 1400, 1406, 1416, 1455, 1513, 1533, 1571, 1592, 1644, 1651, 3071, 3148, 3184, 3192, 3202, 3208, 3213, 3228, 3232, 3537
Zero-point energy: 5.734 eV
Entropy at 298.15 K (vibrations below 60 cm^-1 counted as 60): 563.8 J/(mol K)
Rotational constants (GHz): 0.737, 0.182, 0.165